**Computed electron affinities of radicals (isolated molecules, 298.15 K, ±0.5 kcal/mol)**

radical,anion,electron affinity (kcal/mol)
C=CCOC(=O)C([NH])C=O,C=CCOC(=O)C([NH-])C=O,44.2
C=CCOC(=O)[C](N)C=O,C=CCOC(=O)[C-](N)C=O,44.7